Computed enthalpies of isomers of C3H5FO3S (gas phase, 298.15 K, ±0.18 kcal/mol):

isomer: enthalpy above the lowest of these (kcal/mol)
- CS(=O)(=O)[C@H]1O[C@@H]1F: 0.0
- CS(=O)(=O)[C@H]1O[C@H]1F: 2.9